Geometry, calculated (gas phase, Å, at the energy minimum):

33
C9H17F3OS2Si
H 0.5948 -2.4314 1.9252
H 3.3304 1.3564 0.5346
H -3.4859 1.6076 -0.4863
H 4.0125 0.1728 1.6505
C -1.7330 2.1456 0.6101
O -1.6647 0.9600 -2.0240
H 2.2164 -2.2457 2.5856
H 2.6728 -0.9574 -1.4943
C -2.0254 0.1208 -0.8895
H -2.2458 2.8072 1.3055
C 1.3452 -1.6976 2.2233
C 0.2817 0.3426 0.1920
F 0.0560 -0.0005 -3.0716
F -1.3481 1.2210 -4.1418
H -0.4155 -1.2763 -1.0605
C -2.7011 1.0958 0.0733
S -0.3412 1.4228 1.5069
H 3.3951 -2.0904 -0.3526
H -1.3444 2.7370 -0.2190
C -1.2338 0.3649 -3.1393
H -1.1812 -1.2166 0.5153
S -3.5854 0.2135 1.3874
C 3.0890 0.6671 1.3450
Si 1.8179 -0.5834 0.8030
H -2.7621 -0.6044 -1.2303
H 0.9401 -1.1226 3.0567
H 0.6097 0.9867 -0.6309
C -0.8163 -0.5972 -0.3066
F -1.9248 -0.7380 -3.4451
H -2.5051 0.0322 2.1617
H 2.7276 1.2581 2.1869
C 2.4657 -1.5903 -0.6301
H 1.7586 -2.3602 -0.9411
SMILES: C[Si](C)(C)[C@H]1C[C@H](OC(F)(F)F)[C@@H](S)CS1

43
C12H23N3O3SSi
C -1.1667 0.1472 0.4941
H -0.4655 2.1669 2.9174
H 0.1666 1.8620 0.5369
C 0.0055 0.9677 -0.0672
C 2.4606 1.2317 -2.0836
H -2.1620 -1.5590 3.9981
H 3.3419 1.9224 -0.2868
N 3.3268 1.2620 -1.0475
N 4.0193 -0.3280 -2.2782
H -2.6616 0.0333 -1.8496
H -2.1055 -2.4138 2.4605
C -1.1628 1.3993 3.2563
H -0.9380 -3.0316 -0.9767
H 1.5496 -0.1101 2.4390
N 4.2654 0.3269 -1.1719
H 0.8995 -1.0825 3.7542
Si -0.9241 -0.2111 2.3369
O 1.4153 3.3783 -1.2276
C -2.2207 -1.4297 2.9160
C -0.6027 0.2153 -2.4249
H 1.3124 -2.6427 -0.6702
H -3.2245 -1.0698 2.6824
H -2.0511 0.8018 0.4691
O 0.7529 -1.8643 -0.6923
H -2.4735 -1.4598 -0.0341
H 0.2691 -0.4303 -2.5202
C 2.9175 0.2018 -2.8682
C 0.7946 -0.8565 2.6916
H -1.9656 -1.4475 -2.4841
C -1.7623 -0.5889 -1.8405
H 2.5301 -0.1681 -3.7991
H -0.5677 -2.6360 0.7055
C -0.2626 1.3884 -1.5112
H -1.0699 2.1299 -1.5373
H -0.8627 0.5893 -3.4143
C -1.5228 -1.0572 -0.4005
H -2.1747 1.7840 3.1192
H -1.0028 1.2601 4.3267
S 1.1020 2.3323 -2.1614
H 0.9127 0.3640 -0.0314
C -0.5686 -2.2414 -0.3151
O 0.8485 2.6230 -3.5380
H 1.0282 -1.7593 2.1283
SMILES: C[Si](C)(C)[C@H]1C[C@@H](S(=O)(=O)c2cnn[nH]2)CC[C@H]1CO

43
C12H23N3O3SSi
H -0.3497 -3.2414 -1.0256
C -0.1646 1.4982 -3.3741
H 2.7606 -0.6297 1.8106
H 3.0123 0.9807 2.4751
C -0.7753 -2.2904 -0.6982
H -1.4316 -0.4885 1.2854
C 0.2758 -2.6669 1.5343
O -2.4437 0.3804 -3.8350
N 1.6347 2.7779 -3.5543
H 1.1074 -1.5239 -0.0316
C 0.1072 -1.6811 0.3923
C 0.7713 0.8840 -4.1698
O -2.2883 2.3166 -2.2675
C -0.6069 0.6145 -0.3602
Si 0.5934 0.5567 2.1866
C 0.1346 2.3712 2.2085
H 0.4313 2.8838 1.2930
C 2.4119 0.4030 1.7703
N 0.4225 2.6614 -3.0172
H -0.8850 -3.4693 2.8825
C -0.9253 -1.3649 -1.8993
H 0.3784 0.8321 -0.7896
H -2.4977 -0.1561 -1.0535
C 0.2476 -0.1258 3.8930
H 0.0141 3.4045 -2.4724
H 0.0543 -1.2079 -2.3609
H 0.6169 -3.6261 1.1324
H 2.6241 0.7862 0.7702
H 1.0337 -2.3099 2.2369
H 0.7186 -0.0591 -4.6814
S -1.7643 1.0878 -2.7958
H -1.0491 1.5633 -0.0588
H -0.8237 -0.1166 4.0981
H 0.5982 -1.1480 4.0263
H -1.5807 -1.8012 -2.6513
C -0.4388 -0.3164 0.8523
O -0.9782 -2.8171 2.1872
H -0.9398 2.5123 2.3392
H -1.7582 -2.5079 -0.2742
C -1.4783 -0.0262 -1.4354
H 0.7374 0.4964 4.6445
N 1.8575 1.6949 -4.2534
H 0.6352 2.8685 3.0410
SMILES: C[Si](C)(C)[C@H]1C[C@@H](S(=O)(=O)c2cnn[nH]2)CC[C@@H]1CO